Electron affinities of radicals (calculated, isolated molecules, 298.15 K, ±0.5 kcal/mol):

radical	anion	electron affinity (kcal/mol)
[CH2]C(=O)OCOCc1ccc(F)cc1	[CH2-]C(=O)OCOCc1ccc(F)cc1	50.6
[CH2]C(=O)OCOCc1ccccc1	[CH2-]C(=O)OCOCc1ccccc1	49.2
CC(C)(C)CO[CH]C#N	CC(C)(C)CO[CH-]C#N	27.4
CC(C)(C)CO[CH]C(=O)O	CC(C)(C)CO[CH-]C(=O)O	33.9
CC(C)(C)COCC([O])=O	CC(C)(C)COCC(=O)[O-]	84.8
CC(C)(C)COCC[O]	CC(C)(C)COCC[O-]	48.2